Isomers of C8H14, computed (isolated molecules, 298.15 K, from a machine-learned potential, ±1.5 kJ/mol):

{"isomer": "C=C[C@@H]1CC[C@H]1CC", "enthalpy_above_the_lowest_of_these_kj_per_mol": 76}
{"isomer": "isopropenylcyclopentane (C=C(C)C1CCCC1)", "enthalpy_above_the_lowest_of_these_kj_per_mol": 0}
{"isomer": "cyclobutylcyclobutane (C1CC(C2CCC2)C1)", "enthalpy_above_the_lowest_of_these_kj_per_mol": 106}
{"isomer": "cyclopropylcyclopentane (C1CCC(C2CC2)C1)", "enthalpy_above_the_lowest_of_these_kj_per_mol": 38}